**Conformers (calculated, gas phase, atoms numbered as in the SMILES, hydrogens last, from a machine-learned potential, ±0.004 eV)**

O=[N+]([O-])[C@H]1C[C@H]1CC[C@H]1CCCCN1:

{"conformer": "1", "shape": "O1-N2-C4-C5 168°; C5-C6-C7-C8 149°; C6-C7-C8-C9 -180°; C7-C8-C9-C10 66°; C8 on C9 equatorial", "energy_above_the_lowest_ev": 0.000}
{"conformer": "2", "shape": "O1-N2-C4-C5 -14°; C5-C6-C7-C8 -88°; C6-C7-C8-C9 175°; C7-C8-C9-C10 60°; C8 on C9 equatorial", "energy_above_the_lowest_ev": 0.040}
{"conformer": "3", "shape": "O1-N2-C4-C5 163°; C5-C6-C7-C8 146°; C6-C7-C8-C9 56°; C7-C8-C9-C10 57°; C8 on C9 equatorial", "energy_above_the_lowest_ev": 0.042}
{"conformer": "4", "shape": "O1-N2-C4-C5 166°; C5-C6-C7-C8 146°; C6-C7-C8-C9 179°; C7-C8-C9-C10 67°; C8 on C9 axial", "energy_above_the_lowest_ev": 0.062}
{"conformer": "5", "shape": "O1-N2-C4-C5 166°; C5-C6-C7-C8 150°; C6-C7-C8-C9 -175°; C7-C8-C9-C10 -178°; C8 on C9 axial", "energy_above_the_lowest_ev": 0.071}

O=[N+]([O-])[C@H]1C[C@H]1CC[C@@H]1CCCCN1:

{"conformer": "1", "shape": "O1-N2-C4-C5 -15°; C5-C6-C7-C8 149°; C6-C7-C8-C9 -173°; C7-C8-C9-C10 -63°; C8 on C9 equatorial", "energy_above_the_lowest_ev": 0.000}
{"conformer": "2", "shape": "O1-N2-C4-C5 -12°; C5-C6-C7-C8 139°; C6-C7-C8-C9 57°; C7-C8-C9-C10 51°; C8 on C9 equatorial", "energy_above_the_lowest_ev": 0.004}
{"conformer": "3", "shape": "O1-N2-C4-C5 164°; C5-C6-C7-C8 144°; C6-C7-C8-C9 55°; C7-C8-C9-C10 -180°; C8 on C9 equatorial", "energy_above_the_lowest_ev": 0.013}
{"conformer": "4", "shape": "O1-N2-C4-C5 -23°; C5-C6-C7-C8 176°; C6-C7-C8-C9 -62°; C7-C8-C9-C10 85°; C8 on C9 equatorial", "energy_above_the_lowest_ev": 0.057}

O=[N+]([O-])[C@H]1C[C@@H]1CC[C@H]1CCCCN1:

{"conformer": "1", "shape": "O1-N2-C4-C5 -19°; C5-C6-C7-C8 -138°; C6-C7-C8-C9 -57°; C7-C8-C9-C10 -51°; C8 on C9 equatorial", "energy_above_the_lowest_ev": 0.000}
{"conformer": "2", "shape": "O1-N2-C4-C5 -30°; C5-C6-C7-C8 -152°; C6-C7-C8-C9 174°; C7-C8-C9-C10 64°; C8 on C9 equatorial", "energy_above_the_lowest_ev": 0.010}
{"conformer": "3", "shape": "O1-N2-C4-C5 148°; C5-C6-C7-C8 85°; C6-C7-C8-C9 179°; C7-C8-C9-C10 66°; C8 on C9 equatorial", "energy_above_the_lowest_ev": 0.015}
{"conformer": "4", "shape": "O1-N2-C4-C5 148°; C5-C6-C7-C8 86°; C6-C7-C8-C9 -169°; C7-C8-C9-C10 -57°; C8 on C9 equatorial", "energy_above_the_lowest_ev": 0.019}
{"conformer": "5", "shape": "O1-N2-C4-C5 -31°; C5-C6-C7-C8 98°; C6-C7-C8-C9 -73°; C7-C8-C9-C10 -56°; C8 on C9 equatorial", "energy_above_the_lowest_ev": 0.101}

O=[N+]([O-])[C@H]1C[C@@H]1CC[C@@H]1CCCCN1:

{"conformer": "1", "shape": "O1-N2-C4-C5 156°; C5-C6-C7-C8 -156°; C6-C7-C8-C9 58°; C7-C8-C9-C10 180°; C8 on C9 equatorial", "energy_above_the_lowest_ev": 0.000}
{"conformer": "2", "shape": "O1-N2-C4-C5 -31°; C5-C6-C7-C8 80°; C6-C7-C8-C9 57°; C7-C8-C9-C10 -180°; C8 on C9 equatorial", "energy_above_the_lowest_ev": 0.102}
{"conformer": "3", "shape": "O1-N2-C4-C5 -34°; C5-C6-C7-C8 -148°; C6-C7-C8-C9 -56°; C7-C8-C9-C10 -55°; C8 on C9 equatorial", "energy_above_the_lowest_ev": 0.139}
{"conformer": "4", "shape": "O1-N2-C4-C5 148°; C5-C6-C7-C8 94°; C6-C7-C8-C9 -62°; C7-C8-C9-C10 -64°; C8 on C9 equatorial", "energy_above_the_lowest_ev": 0.151}

O=[N+]([O-])[C@H]1C[C@@H]1COCOc1cnncn1:

{"conformer": "1", "shape": "O1-N2-C4-C5 -32°; C5-C6-C7-O8 -32°; C6-C7-O8-C9 -179°; C7-O8-C9-O10 -68°; O8-C9-O10-C11 -77°", "energy_above_the_lowest_ev": 0.000}
{"conformer": "2", "shape": "O1-N2-C4-C5 147°; C5-C6-C7-O8 -33°; C6-C7-O8-C9 -179°; C7-O8-C9-O10 69°; O8-C9-O10-C11 77°", "energy_above_the_lowest_ev": 0.004}
{"conformer": "3", "shape": "O1-N2-C4-C5 -33°; C5-C6-C7-O8 -31°; C6-C7-O8-C9 -174°; C7-O8-C9-O10 70°; O8-C9-O10-C11 77°", "energy_above_the_lowest_ev": 0.005}
{"conformer": "4", "shape": "O1-N2-C4-C5 -28°; C5-C6-C7-O8 -28°; C6-C7-O8-C9 -156°; C7-O8-C9-O10 131°; O8-C9-O10-C11 -72°", "energy_above_the_lowest_ev": 0.059}
{"conformer": "5", "shape": "O1-N2-C4-C5 -40°; C5-C6-C7-O8 -175°; C6-C7-O8-C9 64°; C7-O8-C9-O10 72°; O8-C9-O10-C11 -130°", "energy_above_the_lowest_ev": 0.069}

O=[N+]([O-])[C@H]1C[C@H]2[C@@H](Br)C[C@H](CO)O[C@@H]2C[C@H](C(F)(F)F)C1:

{"conformer": "1", "shape": "O1-N2-C4-C5 -53°; C9-C10-C11-O12 -61°; C10-C11-O12-H32 -58°; C15-C16-C17-F18 -58°; C5 on C6 equatorial; Br8 on C7 axial; C11 on C10 equatorial; C15 on C14 equatorial", "energy_above_the_lowest_ev": 0.000}
{"conformer": "2", "shape": "O1-N2-C4-C5 92°; C9-C10-C11-O12 -60°; C10-C11-O12-H32 -57°; C15-C16-C17-F18 -69°; C5 on C6 equatorial; Br8 on C7 axial; C11 on C10 equatorial; C15 on C14 equatorial", "energy_above_the_lowest_ev": 0.035}
{"conformer": "3", "shape": "O1-N2-C4-C5 -73°; C9-C10-C11-O12 61°; C10-C11-O12-H32 176°; C15-C16-C17-F18 178°; C5 on C6 equatorial; Br8 on C7 axial; C11 on C10 equatorial; C15 on C14 equatorial", "energy_above_the_lowest_ev": 0.086}
{"conformer": "4", "shape": "O1-N2-C4-C5 -55°; C9-C10-C11-O12 -51°; C10-C11-O12-H32 -166°; C15-C16-C17-F18 -58°; C5 on C6 equatorial; Br8 on C7 axial; C11 on C10 equatorial; C15 on C14 equatorial", "energy_above_the_lowest_ev": 0.101}
{"conformer": "5", "shape": "O1-N2-C4-C5 -86°; C9-C10-C11-O12 60°; C10-C11-O12-H32 174°; C15-C16-C17-F18 52°; C5 on C6 equatorial; Br8 on C7 axial; C11 on C10 equatorial; C15 on C14 equatorial", "energy_above_the_lowest_ev": 0.121}